**Enthalpies of homolysis (computed, isolated molecules, 298.15 K, machine-learned potential, ±0.5 kcal/mol)**

CC(=O)CCC(=O)CO

bond: radicals formed; enthalpy of homolysis (kcal/mol)
O-H: CC(=O)CCC(=O)C[O] + [H]; 107.5
C-H: [CH2]C(=O)CCC(=O)CO + [H]; 96.5
C-H: CC(=O)[CH]CC(=O)CO + [H]; 94.3
C-H: CC(=O)C[CH]C(=O)CO + [H]; 94.0
C-O: [CH2]C(=O)CCC(C)=O + [OH]; 90.4
C-C: [CH2]CC(C)=O + O=[C]CO; 88.8
C-C: [CH3] + O=[C]CCC(=O)CO; 86.4
C-C: C[C]=O + [CH2]CC(=O)CO; 85.8
C-C: CC(=O)CC[C]=O + [CH2]O; 84.0
C-H: CC(=O)CCC(=O)[CH]O + [H]; 81.5
C-C: [CH2]C(C)=O + [CH2]C(=O)CO; 80.6

CC(=O)CCC(=O)F

C-F: CC(=O)CC[C]=O + [F]; 122.2
C-C: [CH2]CC(C)=O + O=[C]F; 97.8
C-H: [CH2]C(=O)CCC(=O)F + [H]; 96.7
C-H: CC(=O)C[CH]C(=O)F + [H]; 95.3
C-H: CC(=O)[CH]CC(=O)F + [H]; 94.1
C-C: [CH3] + O=[C]CCC(=O)F; 86.5
C-C: C[C]=O + [CH2]CC(=O)F; 84.9
C-C: [CH2]C(C)=O + [CH2]C(=O)F; 81.8

CP(C)C(=O)CCC=O

C-H: [CH2]P(C)C(=O)CCC=O + [H]; 98.0
C-H: CP(C)C(=O)[CH]CC=O + [H]; 93.6
C-H: CP(C)C(=O)C[CH]C=O + [H]; 92.7
C-H: CP(C)C(=O)CC[C]=O + [H]; 90.4
C-C: [CH2]CC(=O)P(C)C + [CH]=O; 85.9
C-C: [CH2]C(=O)P(C)C + [CH2]C=O; 79.0
C-C: CP(C)[C]=O + [CH2]CC=O; 78.7
C-P: [CH3] + C[P]C(=O)CCC=O; 73.6
C-P: C[P]C + O=[C]CCC=O; 65.9